# Computed reaction enthalpies from bond strengths (gas phase, 298.15 K, bond dissociation enthalpies in kJ/mol, ±2 kJ/mol)

CC(=O)CC=CS(C)(=O)=O + ClCl → Cl + CS(=O)(=O)C=CCC(=O)CCl; broken H-C in CC(=O)CC=CS(C)(=O)=O 406.9, Cl-Cl in ClCl 242.0; formed H-Cl in Cl 431.1, C-Cl in CS(=O)(=O)C=CCC(=O)CCl 322.5; ΔH 648.9 - 753.6 = -104.7 kJ/mol